## Deprotonation enthalpies, computed (gas phase, 298.15 K, ±0.5 kcal/mol)

### NC(C(=O)O)C(=O)OCC=O

ion formed: atom; deprotonation enthalpy (kcal/mol)
NC(C(=O)[O-])C(=O)OCC=O: O; 326.9
N[C-](C(=O)O)C(=O)OCC=O: C; 335.8
NC(C(=O)O)C(=O)O[CH-]C=O: C; 343.2

### CC(=O)COC(=O)CS(C)(=O)=O

CC(=O)COC(=O)[CH-]S(C)(=O)=O: C; 333.9
[CH2-]C(=O)COC(=O)CS(C)(=O)=O: C; 348.5
CC(=O)[CH-]OC(=O)CS(C)(=O)=O: C; 349.1
[CH2-]S(=O)(=O)CC(=O)OCC(C)=O: C; 354.6

### COC(CCC#N)(OC)SC

COC(C[CH-]C#N)(OC)SC: C; 368.6

### CC(C)CC(O)=C[Si](C)(C)C

CC(C)CC([O-])=C[Si](C)(C)C: O; 344.0

### NCC(=O)Nc1cccc(C=O)c1

NCC(=O)[N-]c1cccc(C=O)c1: N; 340.4
N[CH-]C(=O)Nc1cccc(C=O)c1: C; 362.7

### CC(=O)ON1CCC(Cc2ccccc2)C1

[CH2-]C(=O)ON1CCC(Cc2ccccc2)C1: C; 367.3